# Bond lengths and angles (computed, isolated molecules, atoms numbered as in the SMILES, hydrogens last)

## C=CCN(C)C=C

| bond | length (Å) |
| --- | --- |
| C1=C2 | 1.331 |
| C2-C3 | 1.501 |
| C3-N4 | 1.456 |
| N4-C5 | 1.444 |
| N4-C6 | 1.382 |
| C6=C7 | 1.341 |

| angle | value (degrees) |
| --- | --- |
| C1-C2-C3 | 123.7 |
| C2-C3-N4 | 113.4 |
| C3-N4-C5 | 115.3 |
| C3-N4-C6 | 116.3 |
| C5-N4-C6 | 116.9 |
| N4-C6-C7 | 127.0 |

## C=CCN(C)/C=C\Br

| bond | length (Å) |
| --- | --- |
| C1=C2 | 1.332 |
| C2-C3 | 1.501 |
| C3-N4 | 1.458 |
| N4-C5 | 1.453 |
| N4-C6 | 1.374 |
| C6=C7 | 1.343 |
| C7-Br8 | 1.889 |

| angle | value (degrees) |
| --- | --- |
| C1-C2-C3 | 123.5 |
| C2-C3-N4 | 113.1 |
| C3-N4-C5 | 113.7 |
| C3-N4-C6 | 121.7 |
| C5-N4-C6 | 115.6 |
| N4-C6-C7 | 134.5 |
| C6-C7-Br8 | 129.3 |

## C=CCN(C)/C=C\C#N

| bond | length (Å) |
| --- | --- |
| C1=C2 | 1.331 |
| C2-C3 | 1.504 |
| C3-N4 | 1.447 |
| N4-C5 | 1.451 |
| N4-C6 | 1.352 |
| C6=C7 | 1.358 |
| C7-C8 | 1.420 |
| C8#N9 | 1.161 |

| angle | value (degrees) |
| --- | --- |
| C1-C2-C3 | 124.6 |
| C2-C3-N4 | 114.7 |
| C3-N4-C5 | 117.8 |
| C3-N4-C6 | 118.6 |
| C5-N4-C6 | 121.7 |
| N4-C6-C7 | 130.5 |
| C6-C7-C8 | 127.2 |
| C7-C8-N9 | 177.3 |

## C=CCN(C)/C=C\C(F)F

| bond | length (Å) |
| --- | --- |
| C1=C2 | 1.331 |
| C2-C3 | 1.505 |
| C3-N4 | 1.442 |
| N4-C5 | 1.447 |
| N4-C6 | 1.365 |
| C6=C7 | 1.350 |
| C7-C8 | 1.479 |
| C8-F9 | 1.363 |
| C8-F10 | 1.379 |

| angle | value (degrees) |
| --- | --- |
| C1-C2-C3 | 124.6 |
| C2-C3-N4 | 115.2 |
| C3-N4-C5 | 116.0 |
| C3-N4-C6 | 123.6 |
| C5-N4-C6 | 119.5 |
| N4-C6-C7 | 131.9 |
| C6-C7-C8 | 128.9 |
| C7-C8-F9 | 109.1 |
| C7-C8-F10 | 112.1 |
| F9-C8-F10 | 105.6 |